## Binding of pairs of molecules, calculated (gas phase, best geometry found, against the relaxed molecules far apart, ±0.1 kcal/mol)

pair: binding energy (kcal/mol), closest contact
C#N (hydrogen cyanide) with OCCO (ethylene glycol): 6.2, H···O 1.98 Å
C[P@@H]S(C)(=O)=O with ClC(Cl)Cl (chloroform): 6.6, O···H 2.10 Å
[Cl-] (chloride) with OO (hydrogen peroxide): 23.9, Cl···H 2.16 Å
OO (hydrogen peroxide) with ClCl (chlorine): 3.0, H···Cl 2.64 Å
COC=O (methyl formate) with Br (hydrogen bromide): 5.3, O···H 1.96 Å
C/N=C(/C)SC with Clc1ccccc1 (chlorobenzene): 5.1, H···H 2.78 Å
N/C=C/C=C/Br with C1CO1 (ethylene oxide): 5.9, H···O 2.17 Å
CC#N (acetonitrile) with FF (fluorine): 1.3, N···F 2.75 Å
[Br-] (bromide) with Cc1ccccc1 (toluene): 8.4, Br···H 2.72 Å
CN(C)CN with CNC(C)=O (N-methylacetamide): 7.3, N···H 2.04 Å
[SiH4] with CP (methylphosphine): 1.6, H···H 2.67 Å
O (water) with FF (fluorine): 1.3, O···F 2.67 Å

13
C#N and OCCO, binding energy 6.2 kcal/mol
C -0.704 2.511 2.288
N -1.036 3.034 3.261
H -0.399 2.017 1.382
O 1.178 -1.048 -1.744
C 0.422 -1.462 -0.612
C -0.609 -0.385 -0.392
O 0.018 0.871 -0.181
H 1.954 -1.603 -1.825
H 1.061 -1.550 0.269
H -0.073 -2.419 -0.795
H -1.202 -0.603 0.494
H -1.275 -0.336 -1.257
H 0.665 0.971 -0.886

18
C[P@@H]S(C)(=O)=O and ClC(Cl)Cl, binding energy 6.6 kcal/mol
C 1.188 -0.647 -1.974
P 0.125 -2.069 -1.506
S -1.187 -1.069 -0.103
C -0.363 -1.248 1.452
O -1.264 0.346 -0.383
O -2.395 -1.846 -0.066
H 0.616 0.269 -2.092
H 1.684 -0.900 -2.910
H 1.953 -0.504 -1.213
H -0.876 -1.914 -2.488
H 0.595 -0.733 1.408
H -0.246 -2.306 1.663
H -1.010 -0.772 2.187
Cl 1.770 1.988 0.807
C 0.156 2.632 1.135
Cl 0.096 4.352 0.788
Cl -0.302 2.311 2.806
H -0.539 2.111 0.490

5
[Cl-] and OO, binding energy 23.9 kcal/mol
Cl -0.307 1.799 0.738
O -0.449 -0.826 -0.780
O 0.753 -0.960 0.047
H -0.726 0.075 -0.503
H 0.728 -0.088 0.498